Geometry (computed, isolated molecules, Å, at the energy minimum)

24
C7H12N2O3
H -1.228 -0.691 -1.262
H 1.478 -3.216 1.239
C 0.289 -0.732 0.256
H -1.753 -1.471 0.230
O 1.390 -1.927 -1.471
H -1.324 2.813 0.158
C 0.883 -1.981 -0.375
O 1.806 2.631 -1.412
H -0.958 1.888 -1.307
C -1.185 -0.630 -0.171
H -0.225 -3.365 0.838
H -1.818 0.718 1.385
N 1.315 2.783 -0.307
N 1.092 0.412 -0.147
C 0.490 1.656 0.249
H 0.335 -0.821 1.346
H -2.812 0.788 -0.059
O 1.379 3.799 0.367
H 1.006 -4.108 -0.223
C -0.947 1.861 -0.216
H 0.555 1.771 1.330
H 1.245 0.388 -1.150
C -1.785 0.693 0.292
C 0.772 -3.258 0.409
SMILES: CC(=O)[C@@H]1CCC[C@H]([N+](=O)[O-])N1

51
C20H27NO2S
H 0.752 1.103 -0.218
C 1.164 2.389 -1.918
H 2.300 -0.644 -3.141
C -1.677 -3.419 3.106
C 1.917 0.042 -2.384
H -2.914 -2.021 2.039
H 2.698 0.181 -1.633
C -2.072 1.376 0.017
C -1.241 -5.653 5.004
H 1.283 4.332 -2.915
C 0.438 1.140 -4.065
H 2.553 2.873 -4.248
H -1.777 -4.916 5.600
H 1.270 -1.828 1.186
C 0.184 3.133 0.162
C 0.551 3.703 -2.415
O -2.148 2.600 0.730
H -2.516 -3.869 3.617
C -1.907 -2.370 2.224
C 2.765 1.917 -3.769
H 1.139 3.263 0.677
H -3.092 1.206 -0.341
H 0.786 0.406 -4.794
H -1.059 3.957 1.731
C 0.268 1.917 -0.762
H 2.115 2.654 -1.438
H -1.950 -6.086 4.298
C -0.091 -5.009 4.270
C -0.838 -1.784 1.548
H 3.076 1.218 -4.546
C 0.457 -2.273 1.742
C -0.383 -3.889 3.328
H -0.479 0.755 -3.624
N -1.016 -0.733 0.625
H -1.087 0.486 -1.648
H 3.604 2.057 -3.086
C 1.539 1.377 -3.028
C -0.889 3.006 1.230
H -1.568 2.172 -1.881
S -0.066 4.571 -0.937
H 0.197 2.051 -4.611
H -0.281 3.531 -3.094
C 0.682 -3.303 2.636
H -2.208 0.321 1.957
H -0.533 2.287 1.981
H 1.678 -3.683 2.810
O 1.050 -5.391 4.441
C -1.132 1.465 -1.175
C -1.753 0.247 0.963
H 1.063 -0.433 -1.900
H -0.849 -6.431 5.650
SMILES: CC(=O)c1ccc(/N=C/[C@@H]2C[C@@H]3[C@H](CO2)SC[C@@H]3C(C)(C)C)cc1

51
C20H27NO2S
H -0.066 -2.184 -2.304
H 0.207 1.098 5.975
N -0.665 0.311 1.590
H 0.668 0.008 3.807
C -1.628 -0.210 0.946
H 3.114 -1.770 -5.005
H -2.659 -0.206 1.313
H 2.138 -2.244 -1.407
H -0.232 0.674 -1.230
C -0.419 1.321 5.124
C -0.179 -0.412 -1.117
C 2.874 0.252 -2.238
H 0.913 -2.578 -4.670
C 2.645 -2.232 -2.372
C 0.533 -1.559 -4.744
H 0.794 0.326 -3.767
C -2.606 -1.384 -2.342
H 0.086 2.832 7.578
H -2.487 -2.464 -2.192
H -2.607 2.112 2.042
C -0.134 -1.101 -2.474
H -1.296 -1.979 -0.169
H 3.111 -0.003 -4.965
C -2.256 2.511 4.122
H -1.340 3.163 8.586
H -3.058 3.229 4.222
C -0.964 0.959 2.806
O -2.685 3.741 6.584
H 0.896 -1.119 -5.668
H 3.928 0.134 -1.983
C -0.964 2.591 7.744
H 2.764 1.197 -2.772
C -1.463 -0.849 -3.175
H -3.575 -1.196 -2.798
H 3.711 -2.372 -2.188
H 2.294 -3.088 -2.950
H 4.346 -0.908 -4.089
C -2.010 1.881 2.913
C 0.932 -0.732 -3.511
C -1.471 2.232 5.242
H 2.314 0.324 -1.309
H -1.608 0.227 -3.295
C -1.785 2.927 6.524
O -2.620 -0.708 -1.092
C 2.418 -0.916 -3.115
C -0.155 0.701 3.911
H -1.027 1.526 7.964
C 3.292 -0.902 -4.372
S -1.294 -1.618 -4.807
C -1.414 -0.901 -0.367
H 0.691 -0.637 -0.505
SMILES: CC(=O)c1ccc(/N=C/[C@@H]2C[C@H]3[C@H](CO2)SC[C@@H]3C(C)(C)C)cc1

51
C20H27NO2S
H -4.942 0.199 1.382
H -2.670 2.229 -1.271
C -1.004 0.973 0.353
H -5.282 -1.203 -1.526
H 0.342 -1.643 1.843
H -0.869 1.338 -0.666
H 5.444 -3.330 0.412
H 6.757 -2.350 1.053
C 4.390 -0.650 0.895
H -3.291 -0.028 -3.404
C 3.475 0.323 1.276
H 3.005 0.294 2.250
H 7.049 -3.407 -0.347
C -3.732 0.309 -1.315
C -3.672 1.835 -1.422
H -4.338 2.314 -0.705
H -1.852 0.039 -2.391
H -0.366 -1.232 3.417
H -3.620 -1.293 0.069
H 0.969 0.103 0.423
C -2.885 -0.305 -2.430
C 0.364 0.814 0.999
C -1.697 -1.017 1.724
C 3.768 1.415 -0.860
H -1.558 1.730 0.912
H 0.467 2.977 1.423
C 5.964 -1.645 -0.816
S -2.985 -0.197 2.725
O 0.243 0.351 2.335
C 1.072 2.141 1.078
H 4.631 -1.442 1.590
O 6.454 -1.593 -1.927
C 4.662 0.430 -1.238
H -5.547 0.249 -2.494
C -5.187 -0.116 -1.532
H -3.998 2.135 -2.419
C 6.329 -2.756 0.137
H -2.885 -1.395 -2.366
H 3.531 2.236 -1.521
C 3.153 1.355 0.394
N 2.282 2.393 0.775
H -5.841 0.287 -0.758
C 4.986 -0.614 -0.366
H -1.960 -2.072 1.629
C -3.886 0.433 1.273
C -1.761 -0.355 0.344
C -3.268 -0.254 0.050
H 5.136 0.452 -2.209
H -1.283 -1.024 -0.377
H -3.773 1.514 1.230
C -0.323 -0.943 2.368
SMILES: CC(=O)c1ccc(/N=C\[C@@H]2C[C@@H]3[C@H](C(C)(C)C)CS[C@@H]3CO2)cc1

17
C6H6ClF3O
C -0.838 -2.843 1.137
C 0.451 1.341 -1.662
F -2.006 -2.925 0.496
F 0.086 -3.358 0.322
F -0.901 -3.581 2.225
H 1.344 3.234 -0.894
H 0.015 1.828 -2.521
C -0.449 -0.664 0.470
H -0.140 0.913 1.785
C 1.241 2.178 -0.709
C -0.227 0.612 0.749
Cl 2.687 1.503 0.009
H -0.556 -1.064 -0.528
O -0.548 -1.582 1.505
H -0.873 2.416 -0.259
H 0.820 0.341 -1.831
C -0.106 1.652 -0.294
SMILES: FC(F)(F)O/C=C/[C@@H]1C[C@@H]1Cl

17
C6H6ClF3O
C 0.273 2.078 0.420
H 1.557 -0.938 -0.940
C -0.177 -0.928 0.202
C 1.285 1.046 -0.013
O -0.458 -2.249 -0.113
H 0.608 2.824 1.123
H 0.232 1.864 -1.792
C -1.622 -2.726 0.365
F -2.672 -2.039 -0.089
F -1.737 -3.979 -0.020
C 0.909 -0.355 -0.297
H -0.877 -0.444 0.868
C 0.855 2.132 -0.954
H 2.280 1.186 0.390
Cl 1.986 3.410 -1.350
H -0.766 1.797 0.501
F -1.677 -2.680 1.698
SMILES: FC(F)(F)O/C=C/[C@@H]1C[C@H]1Cl